**Bond strengths (computed, isolated molecules, 298.15 K, machine-learned potential, ±2 kJ/mol)**

C=C(C)Cc1cccc(Cl)c1

| bond | radicals formed | bond dissociation enthalpy (kJ/mol) |
| --- | --- | --- |
| C-C | C=[C]Cc1cccc(Cl)c1 + methyl radical ([CH3]) | 418 |
| C-C | C=[C]C + [CH2]c1cccc(Cl)c1 | 364 |
| C-C | [CH2]C(=C)C + Clc1c[c]ccc1 | 379 |
| C-Cl | C=C(C)Cc1c[c]ccc1 + chlorine atom ([Cl]) | 406 |
| C-H | [CH]=C(C)Cc1cccc(Cl)c1 + hydrogen atom ([H]) | 469 |
| C-H | [CH2]C(=C)Cc1cccc(Cl)c1 + hydrogen atom ([H]) | 375 |
| C-H | C=C(C)[CH]c1cccc(Cl)c1 + hydrogen atom ([H]) | 345 |
| C-H | C=C(C)Cc1[c]ccc(Cl)c1 + hydrogen atom ([H]) | 474 |
| C-H | C=C(C)Cc1c[c]cc(Cl)c1 + hydrogen atom ([H]) | 472 |
| C-H | C=C(C)Cc1cc[c]c(Cl)c1 + hydrogen atom ([H]) | 480 |
| C-H | C=C(C)Cc1[c]c(Cl)ccc1 + hydrogen atom ([H]) | 479 |

CC(O)C(O)C1CC1

| bond | radicals formed | bond dissociation enthalpy (kJ/mol) |
| --- | --- | --- |
| C-C | methyl radical ([CH3]) + O[CH]C(O)C1CC1 | 366 |
| C-O | C[CH]C(O)C1CC1 + hydroxyl radical ([OH]) | 411 |
| C-C | C[CH]O + O[CH]C1CC1 | 354 |
| C-O | CC(O)[CH]C1CC1 + hydroxyl radical ([OH]) | 402 |
| C-C | CC(O)[CH]O + [CH]1CC1 | 409 |
| C-H | [CH2]C(O)C(O)C1CC1 + hydrogen atom ([H]) | 430 |
| C-H | C[C](O)C(O)C1CC1 + hydrogen atom ([H]) | 394 |
| O-H | CC([O])C(O)C1CC1 + hydrogen atom ([H]) | 446 |
| C-H | CC(O)[C](O)C1CC1 + hydrogen atom ([H]) | 394 |
| O-H | CC(O)C([O])C1CC1 + hydrogen atom ([H]) | 444 |
| C-H | CC(O)C(O)[C]1CC1 + hydrogen atom ([H]) | 450 |
| C-H | CC(O)C(O)C1[CH]C1 + hydrogen atom ([H]) | 455 |

CC(C)(C)CNC(=O)OCS

| bond | radicals formed | bond dissociation enthalpy (kJ/mol) |
| --- | --- | --- |
| C-C | methyl radical ([CH3]) + C[C](C)CNC(=O)OCS | 369 |
| C-C | tert-butyl radical (C[C](C)C) + [CH2]NC(=O)OCS | 344 |
| C-N | [CH2]C(C)(C)C + [NH]C(=O)OCS | 413 |
| C-N | CC(C)(C)C[NH] + O=[C]OCS | 432 |
| C-O | CC(C)(C)CN[C]=O + [O]CS | 415 |
| C-O | CC(C)(C)CNC([O])=O + [CH2]S | 349 |
| C-S | [CH2]OC(=O)NCC(C)(C)C + sulfanyl radical ([SH]) | 313 |
| C-H | [CH2]C(C)(C)CNC(=O)OCS + hydrogen atom ([H]) | 429 |
| C-H | CC(C)(C)[CH]NC(=O)OCS + hydrogen atom ([H]) | 399 |
| N-H | CC(C)(C)C[N]C(=O)OCS + hydrogen atom ([H]) | 451 |
| C-H | CC(C)(C)CNC(=O)O[CH]S + hydrogen atom ([H]) | 406 |
| S-H | CC(C)(C)CNC(=O)OC[S] + hydrogen atom ([H]) | 367 |

O=C(CCF)OC(=O)CCc1ccccc1

| bond | radicals formed | bond dissociation enthalpy (kJ/mol) |
| --- | --- | --- |
| C-C | O=[C]OC(=O)CCc1ccccc1 + [CH2]CF | 378 |
| C-C | [CH2]C(=O)OC(=O)CCc1ccccc1 + [CH2]F | 363 |
| C-F | [CH2]CC(=O)OC(=O)CCc1ccccc1 + fluorine atom ([F]) | 468 |
| C-O | O=[C]CCF + [O]C(=O)CCc1ccccc1 | 381 |
| C-O | [O]C(=O)CCF + O=[C]CCc1ccccc1 | 381 |
| C-C | O=[C]OC(=O)CCF + [CH2]Cc1ccccc1 | 384 |
| C-C | [CH2]C(=O)OC(=O)CCF + benzyl radical ([CH2]c1ccccc1) | 309 |
| C-C | [CH2]CC(=O)OC(=O)CCF + phenyl radical ([c]1ccccc1) | 433 |
| C-H | O=C([CH]CF)OC(=O)CCc1ccccc1 + hydrogen atom ([H]) | 402 |
| C-H | O=C(C[CH]F)OC(=O)CCc1ccccc1 + hydrogen atom ([H]) | 420 |
| C-H | O=C([CH]Cc1ccccc1)OC(=O)CCF + hydrogen atom ([H]) | 392 |
| C-H | O=C(C[CH]c1ccccc1)OC(=O)CCF + hydrogen atom ([H]) | 372 |
| C-H | O=C(CCF)OC(=O)CCc1[c]cccc1 + hydrogen atom ([H]) | 470 |
| C-H | O=C(CCF)OC(=O)CCc1c[c]ccc1 + hydrogen atom ([H]) | 467 |
| C-H | O=C(CCF)OC(=O)CCc1cc[c]cc1 + hydrogen atom ([H]) | 469 |